Bond dissociation enthalpy by substituent, computed (isolated molecules, 298.15 K, ±0.5 kcal/mol):

substituent	molecule	product	bond dissociation enthalpy (kcal/mol)
chloro	O=C(CP(=O)(O)O)NCCl	O=C([CH]P(=O)(O)O)NCCl + [H]	98.0
ethyl	CCCNC(=O)CP(=O)(O)O	CCCNC(=O)[CH]P(=O)(O)O + [H]	97.9
dimethylamino	CN(C)CNC(=O)CP(=O)(O)O	CN(C)CNC(=O)[CH]P(=O)(O)O + [H]	98.5
methylthio	CSCNC(=O)CP(=O)(O)O	CSCNC(=O)[CH]P(=O)(O)O + [H]	97.4
H	CNC(=O)CP(=O)(O)O	CNC(=O)[CH]P(=O)(O)O + [H]	97.5
methyl	CCNC(=O)CP(=O)(O)O	CCNC(=O)[CH]P(=O)(O)O + [H]	97.7
trifluoromethyl	O=C(CP(=O)(O)O)NCC(F)(F)F	O=C([CH]P(=O)(O)O)NCC(F)(F)F + [H]	98.1
tert-butyl	CC(C)(C)CNC(=O)CP(=O)(O)O	CC(C)(C)CNC(=O)[CH]P(=O)(O)O + [H]	98.0

substituent	molecule	product	bond dissociation enthalpy (kcal/mol)
carbamoyl	NC(=O)CNCCl	[NH]CC(N)=O + [CH2]Cl	84.4
hydroxy	OCNCCl	[NH]CO + [CH2]Cl	87.6
formyl	O=CCNCCl	[NH]CC=O + [CH2]Cl	86.5
tert-butyl	CC(C)(C)CNCCl	CC(C)(C)C[NH] + [CH2]Cl	85.7
isopropyl	CC(C)CNCCl	CC(C)C[NH] + [CH2]Cl	86.1
chloro	ClCNCCl	[CH2]Cl + [NH]CCl	85.2
nitro	O=[N+]([O-])CNCCl	[NH]C[N+](=O)[O-] + [CH2]Cl	85.3
vinyl	C=CCNCCl	C=CC[NH] + [CH2]Cl	87.2
methylthio	CSCNCCl	CSC[NH] + [CH2]Cl	86.0
trifluoromethyl	FC(F)(F)CNCCl	[NH]CC(F)(F)F + [CH2]Cl	86.8
carboxy	O=C(O)CNCCl	[NH]CC(=O)O + [CH2]Cl	86.1
ethyl	CCCNCCl	CCC[NH] + [CH2]Cl	86.3
hydroxymethyl	OCCNCCl	[NH]CCO + [CH2]Cl	85.9
methyl	CCNCCl	CC[NH] + [CH2]Cl	86.4
methoxycarbonyl	COC(=O)CNCCl	COC(=O)C[NH] + [CH2]Cl	86.2
ethynyl	C#CCNCCl	C#CC[NH] + [CH2]Cl	86.6
fluoro	FCNCCl	[NH]CF + [CH2]Cl	85.6
amino	NCNCCl	[NH]CN + [CH2]Cl	85.8
acetyl	CC(=O)CNCCl	CC(=O)C[NH] + [CH2]Cl	86.6
aminomethyl	NCCNCCl	[NH]CCN + [CH2]Cl	85.4
mercapto	SCNCCl	[NH]CS + [CH2]Cl	85.5
acetoxy	CC(=O)OCNCCl	CC(=O)OC[NH] + [CH2]Cl	89.0
benzyl	ClCNCCc1ccccc1	[CH2]Cl + [NH]CCc1ccccc1	87.3
dimethylamino	CN(C)CNCCl	CN(C)C[NH] + [CH2]Cl	87.1
methoxy	COCNCCl	COC[NH] + [CH2]Cl	86.5
phenyl	ClCNCc1ccccc1	[CH2]Cl + [NH]Cc1ccccc1	87.3
H	CNCCl	C[NH] + [CH2]Cl	86.5
bromo	ClCNCBr	[CH2]Cl + [NH]CBr	85.9
methylsulfonyl	CS(=O)(=O)CNCCl	CS(=O)(=O)C[NH] + [CH2]Cl	86.2
cyano	N#CCNCCl	N#CC[NH] + [CH2]Cl	86.8
cyclopropyl	ClCNCC1CC1	[CH2]Cl + [NH]CC1CC1	86.9
acetamido	CC(=O)NCNCCl	CC(=O)NC[NH] + [CH2]Cl	88.2

substituent	molecule	product	bond dissociation enthalpy (kcal/mol)
hydroxy	Oc1cccc(NCF)c1	Oc1cc[c]c(NCF)c1 + [H]	113.9
bromo	FCNc1cccc(Br)c1	FCNc1[c]ccc(Br)c1 + [H]	113.5
cyclopropyl	FCNc1cccc(C2CC2)c1	FCNc1[c]ccc(C2CC2)c1 + [H]	113.3
carbamoyl	NC(=O)c1cccc(NCF)c1	NC(=O)c1cc[c]c(NCF)c1 + [H]	113.1
fluoro	FCNc1cccc(F)c1	FCNc1[c]ccc(F)c1 + [H]	113.9
amino	Nc1cccc(NCF)c1	Nc1cc[c]c(NCF)c1 + [H]	114.1
methylsulfonyl	CS(=O)(=O)c1cccc(NCF)c1	CS(=O)(=O)c1cc[c]c(NCF)c1 + [H]	113.3
hydroxymethyl	OCc1cccc(NCF)c1	OCc1cc[c]c(NCF)c1 + [H]	113.0
carboxy	O=C(O)c1cccc(NCF)c1	O=C(O)c1cc[c]c(NCF)c1 + [H]	113.0
ethynyl	C#Cc1cccc(NCF)c1	C#Cc1cc[c]c(NCF)c1 + [H]	113.2
chloro	FCNc1cccc(Cl)c1	FCNc1[c]ccc(Cl)c1 + [H]	113.6
methoxy	COc1cccc(NCF)c1	COc1cc[c]c(NCF)c1 + [H]	113.9
mercapto	FCNc1cccc(S)c1	FCNc1[c]ccc(S)c1 + [H]	113.6
trifluoromethyl	FCNc1cccc(C(F)(F)F)c1	FCNc1[c]ccc(C(F)(F)F)c1 + [H]	113.3
methoxycarbonyl	COC(=O)c1cccc(NCF)c1	COC(=O)c1cc[c]c(NCF)c1 + [H]	113.0
benzyl	FCNc1cccc(Cc2ccccc2)c1	FCNc1[c]ccc(Cc2ccccc2)c1 + [H]	113.5
nitro	O=[N+]([O-])c1cccc(NCF)c1	O=[N+]([O-])c1cc[c]c(NCF)c1 + [H]	113.5
isopropyl	CC(C)c1cccc(NCF)c1	CC(C)c1cc[c]c(NCF)c1 + [H]	113.2
vinyl	C=Cc1cccc(NCF)c1	C=Cc1cc[c]c(NCF)c1 + [H]	113.4
H	FCNc1ccccc1	FCNc1[c]cccc1 + [H]	112.8
cyano	N#Cc1cccc(NCF)c1	N#Cc1cc[c]c(NCF)c1 + [H]	113.3
formyl	O=Cc1cccc(NCF)c1	O=Cc1cc[c]c(NCF)c1 + [H]	113.0
phenyl	FCNc1cccc(-c2ccccc2)c1	FCNc1[c]ccc(-c2ccccc2)c1 + [H]	113.3
acetamido	CC(=O)Nc1cccc(NCF)c1	CC(=O)Nc1cc[c]c(NCF)c1 + [H]	113.6
methylthio	CSc1cccc(NCF)c1	CSc1cc[c]c(NCF)c1 + [H]	113.3
acetyl	CC(=O)c1cccc(NCF)c1	CC(=O)c1cc[c]c(NCF)c1 + [H]	113.0
aminomethyl	NCc1cccc(NCF)c1	NCc1cc[c]c(NCF)c1 + [H]	113.0
tert-butyl	CC(C)(C)c1cccc(NCF)c1	CC(C)(C)c1cc[c]c(NCF)c1 + [H]	113.3
dimethylamino	CN(C)c1cccc(NCF)c1	CN(C)c1cc[c]c(NCF)c1 + [H]	114.2
acetoxy	CC(=O)Oc1cccc(NCF)c1	CC(=O)Oc1cc[c]c(NCF)c1 + [H]	113.9
methyl	Cc1cccc(NCF)c1	Cc1cc[c]c(NCF)c1 + [H]	113.2
ethyl	CCc1cccc(NCF)c1	CCc1cc[c]c(NCF)c1 + [H]	113.2